Geometry, computed (gas phase, Å, at the energy minimum)

28
C12H14OSi
H 1.404 -2.815 -1.802
H -4.140 1.843 1.380
C -0.766 2.153 1.815
H -0.749 2.825 2.664
Si 2.749 -0.491 -2.863
C 0.412 0.790 0.213
H 0.293 -4.469 -0.461
O 2.756 0.883 -0.038
H 1.375 1.959 1.721
H 4.193 -0.421 -2.588
H -2.938 0.632 -0.283
C -1.995 1.791 1.254
H 2.475 -1.611 -3.786
C -3.275 2.346 1.808
H -0.292 -4.060 1.245
H -3.312 2.233 2.890
H 2.313 0.779 -3.476
C 0.182 -3.738 0.329
C -0.807 0.419 -0.349
H -0.828 -0.258 -1.192
H -3.359 3.410 1.587
H 0.507 -1.770 0.981
C 0.423 1.670 1.299
C -1.997 0.921 0.166
C 0.623 -2.483 0.175
C 1.764 -0.811 -1.309
C 1.715 0.317 -0.332
C 1.274 -2.043 -1.049

Structure: C=C/C=C(/[SiH3])C(=O)c1ccc(C)cc1

12
C5H5BrO
C -1.654 -0.895 -1.575
C 1.004 0.627 0.448
C 1.536 0.778 1.803
Br 0.549 -0.161 3.226
C -0.086 -0.079 0.109
H 1.584 1.158 -0.296
O 2.497 1.411 2.097
H -0.004 0.330 -2.023
C -0.563 -0.188 -1.254
H -2.221 -1.417 -0.817
H -0.645 -0.598 0.878
H -1.998 -0.966 -2.596

Structure: C=C/C=C/C(=O)Br

12
C5H5BrO
H -0.246 -0.877 -1.544
H 1.037 0.987 0.578
H 2.692 1.323 -1.203
C 0.939 0.485 -0.372
C -0.194 -0.395 -0.573
C -1.271 -0.127 1.649
H 1.751 0.169 -2.298
C -1.184 -0.687 0.296
C 1.844 0.670 -1.343
H -1.972 -1.366 0.014
O -0.551 0.643 2.194
Br -2.848 -0.825 2.603

Structure: C=C/C=C\C(=O)Br

19
C8H10O
C -0.515 0.729 -0.119
H 4.213 -1.945 2.131
H 1.808 0.768 1.104
C -1.740 0.534 -0.950
H 0.021 -1.430 -0.029
H 2.083 -2.335 1.001
O -0.236 1.852 0.271
C 0.343 -0.430 0.224
C 3.570 -1.122 1.857
H -2.906 -0.733 -2.159
H -3.462 1.528 -1.736
C -2.601 1.748 -1.110
C 2.400 -1.326 1.238
C -2.024 -0.633 -1.541
C 1.512 -0.246 0.859
H 3.903 -0.122 2.100
H -1.395 -1.504 -1.446
H -2.945 2.105 -0.140
H -2.030 2.562 -1.554

Structure: C=C/C=C/C(=O)C(=C)C

19
C8H10O
H -2.183 0.326 1.098
C 0.102 0.964 -0.364
C 1.379 -1.251 -0.534
H -2.725 3.351 1.189
C 2.565 -0.635 -0.469
C -2.019 1.377 0.920
H -3.755 2.014 1.945
H 0.730 -3.191 0.080
H 0.637 -2.924 -1.643
C 0.097 -0.516 -0.307
O -0.920 -1.158 -0.092
H 2.220 -3.186 -0.886
C -2.879 2.296 1.379
H -0.715 2.835 0.026
H 3.483 -1.195 -0.589
C 1.243 -2.725 -0.760
H 2.657 0.423 -0.273
C -0.844 1.766 0.162
H 0.928 1.429 -0.882

Structure: C=C/C=C\C(=O)C(=C)C